Bonds broken and formed, calculated (gas phase, 298.15 K, bond dissociation enthalpies in kJ/mol, from a machine-learned potential, ±2 kJ/mol)

C1Cc2nonc2C1 + chlorine, ClCl → hydrogen chloride, Cl + ClC1CCc2nonc21; broken H-C in C1Cc2nonc2C1 374, Cl-Cl in chlorine, ClCl 242; formed H-Cl in hydrogen chloride, Cl 431, C-Cl in ClC1CCc2nonc21 299; ΔH 616 - 730 = -114 kJ/mol